## Proton affinities, calculated (gas phase, 298.15 K, ±0.02 eV)

### c1nc2c(o1)CCN2

ion formed: atom | proton affinity (eV)
c1[nH+]c2c(o1)CCN2: N | 9.342

### COC(=O)N1CCC(F)C1

COC(=[OH+])N1CCC(F)C1: O | 9.132
C[OH+]C(=O)N1CCC(F)C1: O | 7.902

### O=S(=O)(O)OCc1ccc(F)cc1

O=S(O)(=[OH+])OCc1ccc(F)cc1: O | 8.002
O=S(=O)(O)[OH+]Cc1ccc(F)cc1: O | 7.423
O=S(=O)([OH2+])OCc1ccc(F)cc1: O | 7.404

### CN(C)CC=CCF

C[NH+](C)CC=CCF: N | 10.077

### C=Cc1cc(C)nc(C(=O)OC)c1

C=Cc1cc(C)[nH+]c(C(=O)OC)c1: N | 10.104
C=Cc1cc(C)nc(C(=[OH+])OC)c1: O | 9.365

### O=CN1CCN(O)CC1

ON1CCN(C=[OH+])CC1: O | 9.271
O=CN1CC[NH+](O)CC1: N | 9.063

### CC(=O)OCNC(=O)NCC=O

CC(=O)OCNC(=[OH+])NCC=O: O | 9.622